Computed conformers (isolated molecules, atoms numbered as in the SMILES, hydrogens last, ±0.004 eV):

CC(=O)N[C@@H]1C[C@@H]2[C@H](CC[C@H]2NC(C)=O)[C@H](C(=O)NN)C1

conformer,shape,energy above the lowest (eV)
1,C1-C2-N4-C5 178°; C2-N4-C5-C6 -86°; C10-C11-N12-C13 -137°; C11-N12-C13-C14 -175°; C8-C16-C17-O18 -68°; N4 on C5 axial; C11 on C7 equatorial; C9 on C8 equatorial; C17 on C16 axial; hydrogen bond N4-H···O18 1.89 Å,0.000
2,C1-C2-N4-C5 174°; C2-N4-C5-C6 -174°; C10-C11-N12-C13 162°; C11-N12-C13-C14 -177°; C8-C16-C17-O18 20°; N4 on C5 axial; C11 on C7 equatorial; C9 on C8 equatorial; C17 on C16 axial; hydrogen bond N19-H···O3 2.17 Å; hydrogen bond N20-H···O18 2.12 Å,0.036
3,C1-C2-N4-C5 179°; C2-N4-C5-C6 -159°; C10-C11-N12-C13 -150°; C11-N12-C13-C14 179°; C8-C16-C17-O18 -62°,0.249
4,C1-C2-N4-C5 179°; C2-N4-C5-C6 -159°; C10-C11-N12-C13 -150°; C11-N12-C13-C14 -179°; C8-C16-C17-O18 -63°,0.252

C#CC[C@@](N)(C#N)C(C)=O

conformer,shape,energy above the lowest (eV)
1,C2-C3-C4-N5 67°; C3-C4-N5-H14 -57°; C3-C4-C8-C9 -52°,0.000
2,C2-C3-C4-N5 -180°; C3-C4-N5-H14 -78°; C3-C4-C8-C9 -101°,0.021
3,C2-C3-C4-N5 -60°; C3-C4-N5-H14 51°; C3-C4-C8-C9 169°,0.024
4,C2-C3-C4-N5 67°; C3-C4-N5-H14 -149°; C3-C4-C8-C9 -47°,0.030
5,C2-C3-C4-N5 178°; C3-C4-N5-H14 52°; C3-C4-C8-C9 -109°,0.045

O/C=C\C=C/B(O)O

conformer,shape,energy above the lowest (eV)
1,H9-O1-C2-C3 0°; C2-C3-C4-C5 -180°; C4-C5-B6-O7 -2°; C5-B6-O7-H14 -180°; C5-B6-O8-H15 0°,0.000
2,H9-O1-C2-C3 1°; C2-C3-C4-C5 60°; C4-C5-B6-O7 -178°; C5-B6-O7-H14 -179°; C5-B6-O8-H15 -3°,0.016
3,H9-O1-C2-C3 3°; C2-C3-C4-C5 -168°; C4-C5-B6-O7 -154°; C5-B6-O7-H14 -178°; C5-B6-O8-H15 4°,0.033

O=C(/C=C/B(O)O)OCO

conformer,shape,energy above the lowest (eV)
1,O1-C2-C3-C4 0°; C3-C4-B5-O6 180°; C4-B5-O6-H13 0°; C4-B5-O7-H14 -180°; O1-C2-O8-C9 -2°; hydrogen bond O10-H···O1 2.20 Å,0.000
2,O1-C2-C3-C4 -180°; C3-C4-B5-O6 -1°; C4-B5-O6-H13 180°; C4-B5-O7-H14 0°; O1-C2-O8-C9 -2°; hydrogen bond O10-H···O1 2.20 Å,0.026
3,O1-C2-C3-C4 1°; C3-C4-B5-O6 177°; C4-B5-O6-H13 -180°; C4-B5-O7-H14 0°; O1-C2-O8-C9 -2°; hydrogen bond O10-H···O1 2.21 Å,0.032

N=C(C[N+](=O)[O-])OCCF

conformer,shape,energy above the lowest (eV)
1,N1-C2-C3-N4 23°; C2-C3-N4-O5 -66°; N1-C2-O7-C8 3°; C2-O7-C8-C9 80°; O7-C8-C9-F10 65°; hydrogen bond N1-H···O5 2.21 Å,0.000
2,N1-C2-C3-N4 26°; C2-C3-N4-O5 114°; N1-C2-O7-C8 4°; C2-O7-C8-C9 179°; O7-C8-C9-F10 -68°; hydrogen bond N1-H···O6 2.20 Å,0.001
3,N1-C2-C3-N4 -23°; C2-C3-N4-O5 65°; N1-C2-O7-C8 -2°; C2-O7-C8-C9 82°; O7-C8-C9-F10 67°; hydrogen bond N1-H···O5 2.19 Å,0.002
4,N1-C2-C3-N4 -21°; C2-C3-N4-O5 66°; N1-C2-O7-C8 0°; C2-O7-C8-C9 -82°; O7-C8-C9-F10 -173°; hydrogen bond N1-H···O5 2.22 Å,0.065

CC(=O)NC1(C(F)(F)F)CCCCC1

conformer,shape,energy above the lowest (eV)
1,C1-C2-N4-C5 -179°; C2-N4-C5-C6 86°; N4-C5-C6-F7 177°; N4 on C5 axial; C6 on C5 equatorial,0.000
2,C1-C2-N4-C5 173°; C2-N4-C5-C6 -85°; N4-C5-C6-F7 63°; N4 on C5 axial; C6 on C5 equatorial,0.001
3,C1-C2-N4-C5 -177°; C2-N4-C5-C6 179°; N4-C5-C6-F7 60°; N4 on C5 equatorial; C6 on C5 axial,0.079
4,C1-C2-N4-C5 -172°; C2-N4-C5-C6 81°; N4-C5-C6-F7 178°; N4 on C5 equatorial; C6 on C5 axial,0.130
5,C1-C2-N4-C5 12°; C2-N4-C5-C6 78°; N4-C5-C6-F7 57°; N4 on C5 axial; C6 on C5 equatorial,0.141